Calculated isomers (gas phase, 298.15 K)

C10H18N4O (±0.2 kcal/mol)

isomer: ΔH relative to the lowest isomer listed (kcal/mol)
C#CN1[C@@H](O)NC[C@@H]2NCC[C@@]21N(C)C: 0.0
C#CN1[C@@H](O)NC[C@H]2NCC[C@]21N(C)C: 5.5
C#CN1[C@@H](O)NC[C@H]2NCC[C@@]21N(C)C: 9.1
C#CN1[C@@H](O)NC[C@@H]2NCC[C@]21N(C)C: 11.7

C12H21NO2 (±0.7 kcal/mol)

CN[C@@]12CCCC[C@H]1CC[C@H](C(=O)O)C2: 0.0
O=C(OC1CCCCC1)[C@@H]1CCCNC1: 8.0
N[C@@H]1CCC[C@@]23OCCC[C@@H]2C[C@H](O)[C@H]13: 18.3

C8H11ClO (±0.2 kcal/mol)

CC(=O)[C@@H]1C=CCC[C@H]1Cl: 0.0
CC(=O)[C@@H]1C=CCC[C@@H]1Cl: 1.2

C8H18N2O (±0.5 kcal/mol)

CCCNC(=O)[C@@H](N)C(C)C: 0.0
CC(=O)N[C@@H](C)CCN(C)C: 11.4
CC(=O)NC(C)(C)CN(C)C: 12.2
CCCC(=O)N(C)CN(C)C: 20.8
CC(C)(C)N1CCO[C@@H](N)C1: 24.7
CO/C(CCN)=N/CC(C)C: 28.0
CC(C)N1CCN(CO)CC1: 30.8
CN(C)CN(C)/C=C/CCO: 49.6
CN(C)/C=C/N(C)CCCO: 51.8
CC[C@@H]1CN(N(C)C)CCO1: 55.6
CC(C)(C)N1CCN(O)CC1: 56.8
CC(C)(C)CN[C@@H]1C[C@H]1NO: 73.9